Bond strengths of OCc1cncnc1, computed (isolated molecules, 298.15 K, ±0.5 kcal/mol):

bond: radicals formed, bond dissociation enthalpy (kcal/mol)
- C-H: OCc1cn[c]nc1 + hydrogen atom ([H]), 109.1
- C-H: OCc1[c]ncnc1 + hydrogen atom ([H]), 106.1
- O-H: [O]Cc1cncnc1 + hydrogen atom ([H]), 105.7
- C-C: [CH2]O + [c]1cncnc1, 100.0
- C-H: O[CH]c1cncnc1 + hydrogen atom ([H]), 83.1
- C-O: hydroxyl radical ([OH]) + [CH2]c1cncnc1, 81.2